A relaxed molecule: computed positions (Å); atoms in no particular order

atom x y z
H1 -0.488 3.776 3.061
H2 -1.159 -1.291 1.311
C3 0.299 1.858 2.166
C4 0.847 0.251 -1.050
C5 0.319 -0.034 0.361
C6 0.149 -2.026 -1.787
C7 -1.369 3.001 1.236
C8 -0.366 -2.343 -0.401
H9 1.678 0.955 -0.998
C10 -0.814 -1.065 0.302
H11 1.629 -0.826 -2.761
H12 1.089 1.538 2.821
F13 0.590 -3.204 -2.390
H14 -2.158 3.650 0.906
C15 -0.113 1.214 1.043
C16 1.287 -1.033 -1.748
H17 2.119 -1.490 -1.205
O18 -1.137 1.905 0.462
H19 0.054 0.734 -1.626
H20 -1.659 -0.623 -0.232
H21 -1.186 -3.057 -0.469
H22 1.135 -0.451 0.959
C23 -0.523 3.026 2.291
H24 -0.663 -1.643 -2.411
H25 0.441 -2.818 0.162

Bonds of each atom but hydrogen, with their lengths:
C3: H12 1.075, C15 1.359, C23 1.434
C4: C5 1.533, H9 1.090, C16 1.526, H19 1.093
C5: C4 1.533, C10 1.533, C15 1.486, H22 1.094
C6: C8 1.512, F13 1.395, C16 1.511, H24 1.093
C7: H14 1.074, O18 1.362, C23 1.353
C8: C6 1.512, C10 1.526, H21 1.089, H25 1.093
C10: H2 1.090, C5 1.533, C8 1.526, H20 1.093
F13: C6 1.395
C15: C3 1.359, C5 1.486, O18 1.365
C16: C4 1.526, C6 1.511, H11 1.089, H17 1.094
O18: C7 1.362, C15 1.365
C23: H1 1.075, C3 1.434, C7 1.353

Aromatic bonds: C3:C15, C3:C23, C7:O18, C7:C23, C15:O18

C5 [C@H]: H22, C15, C4 anticlockwise seen from C10

SMILES: F[C@H]1CC[C@H](c2ccco2)CC1

Atoms in the order of the SMILES: F13, C6, C8, C10, C5, C15, C3, C23, C7, O18, C4, C16